# Reaction enthalpies from bond strengths, calculated (isolated molecules, 298.15 K, bond dissociation enthalpies in kJ/mol, ±2 kJ/mol)

CSCC#CCC(C)(C)C + ClCl → Cl + CSCC#CC(Cl)C(C)(C)C: ΔH -115 kJ/mol
  broken: H-C in CSCC#CCC(C)(C)C 375, Cl-Cl in ClCl 242
  formed: H-Cl in Cl 431, C-Cl in CSCC#CC(Cl)C(C)(C)C 301

CSCC#CCC(C)=O + N → CC(=O)CC#CN + CSC: ΔH 43 kJ/mol
  broken: C-C in CSCC#CCC(C)=O 489, N-H in N 449
  formed: C-N in CC(=O)CC#CN 504, C-H in CSC 391